**Bonds broken and formed, computed (isolated molecules, 298.15 K, bond dissociation enthalpies in kcal/mol, ±0.5 kcal/mol)**

NC(=O)c1ncccc1O + C -> CC(N)=O + Oc1cccnc1
Broken: C-C in NC(=O)c1ncccc1O 106.7, C-H in C 104.7
Formed: C-C in CC(N)=O 87.7, C-H in Oc1cccnc1 106.0
ΔH = 211.4 - 193.7 = 17.7 kcal/mol

NCc1cccnc1 + OO -> O + NCc1cncc(O)c1
Broken: H-C in NCc1cccnc1 112.8, O-O in OO 50.1
Formed: H-O in O 118.6, C-O in NCc1cncc(O)c1 110.9
ΔH = 162.9 - 229.5 = -66.6 kcal/mol

NCc1ncccc1C(=O)O + CCl -> Cc1cccnc1CN + O=C(O)Cl
Broken: C-C in NCc1ncccc1C(=O)O 106.9, C-Cl in CCl 83.6
Formed: C-C in Cc1cccnc1CN 103.5, C-Cl in O=C(O)Cl 84.1
ΔH = 190.5 - 187.6 = 2.9 kcal/mol